# Geometry, computed (isolated molecules, Å, at the energy minimum)

32
C13H15NO2S
C 0.0368 -1.6055 2.6863
H 0.9420 1.0597 -1.4844
O -1.6336 2.0257 0.0619
C 1.8647 -2.4805 1.3826
H -0.8721 -1.0243 2.7682
C 0.7307 -1.6757 1.4788
C -0.0257 3.0204 -1.2787
C 0.4820 -2.3242 3.7902
H -2.1746 3.2448 -1.5203
H -0.6493 0.4896 1.3733
C -1.4272 3.1997 -0.7233
C -1.0367 0.9452 -0.6174
C 1.6233 -3.1118 3.6939
H -1.2135 2.0404 -3.3661
H 0.3125 1.2461 -3.7642
O 0.6201 -1.3300 -0.8714
H -0.0672 -2.2761 4.7196
H 1.9689 -3.6690 4.5530
H 3.1970 -3.8076 2.4089
C -0.0231 1.5328 -1.6414
C -1.2561 -0.0761 -3.0476
C -0.5194 1.2550 -3.0590
H -0.5699 -0.9147 -2.9639
C 2.3137 -3.1900 2.4877
N -0.4364 0.1726 0.4442
S -2.2923 -0.0009 -1.5671
H 0.7074 3.2357 -0.5024
C 0.3004 -0.9472 0.2447
H 2.3740 -2.5387 0.4315
H 0.1775 3.6547 -2.1402
H -1.9024 -0.2036 -3.9133
H -1.5514 4.0538 -0.0642

Structure: O=C(N[C@@]12OCC[C@@H]1CCS2)c1ccccc1